Bonds broken and formed, computed (isolated molecules, 298.15 K, bond dissociation enthalpies in kJ/mol, ±2 kJ/mol):

CC(C)c1cocc1[N+](=O)[O-] + S -> O=[N+]([O-])c1cocc1S + CCC; broken C-C in CC(C)c1cocc1[N+](=O)[O-] 467, S-H in S 380; formed C-S in O=[N+]([O-])c1cocc1S 399, C-H in CCC 412; ΔH 847 - 811 = 36 kJ/mol

CCc1ccoc1 + CCl -> CCCc1ccoc1 + Cl; broken C-H in CCc1ccoc1 425, C-Cl in CCl 350; formed C-C in CCCc1ccoc1 376, H-Cl in Cl 431; ΔH 775 - 807 = -32 kJ/mol

CCc1cocc1C(=O)O + ClCl -> O=C(O)Cl + CCc1cocc1Cl; broken C-C in CCc1cocc1C(=O)O 480, Cl-Cl in ClCl 242; formed C-Cl in O=C(O)Cl 352, C-Cl in CCc1cocc1Cl 424; ΔH 722 - 776 = -54 kJ/mol

CCc1cocc1C(F)(F)F + F -> CCF + FC(F)(F)c1ccoc1; broken C-C in CCc1cocc1C(F)(F)F 465, F-H in F 570; formed C-F in CCF 473, C-H in FC(F)(F)c1ccoc1 503; ΔH 1035 - 976 = 59 kJ/mol

CCc1cocc1C(N)=O + Cl -> CCCl + NC(=O)c1ccoc1; broken C-C in CCc1cocc1C(N)=O 457, Cl-H in Cl 431; formed C-Cl in CCCl 354, C-H in NC(=O)c1ccoc1 499; ΔH 888 - 853 = 35 kJ/mol

CCc1cocc1CN + OO -> CCO + NCc1cocc1O; broken C-C in CCc1cocc1CN 457, O-O in OO 210; formed C-O in CCO 393, C-O in NCc1cocc1O 493; ΔH 667 - 886 = -219 kJ/mol